## Vibrations, computed (isolated molecules, harmonic)

### O=C1CCN1, C3H5NO

Frequencies (harmonic, cm-1): 95, 374, 475, 554, 752, 828, 896, 977, 1024, 1058, 1165, 1189, 1202, 1205, 1308, 1404, 1466, 1539, 1857, 3070, 3105, 3122, 3170, 3636
Zero-point energy: 50.7 kcal/mol
Entropy at 298.15 K (vibrations below 60 cm^-1 counted as 60): 294.7 J/(mol K)
Rotational constants (GHz): 12.322, 5.028, 3.740

### O=C1N[C@H](B(O)O)[C@@H]1C1CC1, C6H10BNO3

Frequencies (harmonic, cm-1): 57, 79, 88, 105, 152, 195, 235, 349, 363, 404, 467, 505, 536, 570, 630, 647, 707, 735, 791, 805, 830, 861, 930, 932, 966, 982, 1034, 1042, 1055, 1069, 1090, 1119, 1145, 1171, 1192, 1207, 1234, 1257, 1284, 1339, 1360, 1410, 1415, 1462, 1474, 1518, 1843, 3063, 3085, 3143, 3150, 3163, 3232, 3248, 3597, 3831, 3854
Zero-point energy: 105.8 kcal/mol
Entropy at 298.15 K (vibrations below 60 cm^-1 counted as 60): 427.9 J/(mol K)
Rotational constants (GHz): 1.565, 0.960, 0.749